**Tautomeric equilibria, calculated (gas phase, 298.15 K, ±1.7 kJ/mol)**

{"tautomer_a": "CC(=O)OCCC1CO1", "tautomer_b": "C=C(O)OCCC1CO1", "delta_h_a_to_b_kj_per_mol": 108, "delta_g_a_to_b_kj_per_mol": 110, "b_at_equilibrium": "<1"}
{"tautomer_a": "CC(=O)OCCCCO", "tautomer_b": "C=C(O)OCCCCO", "delta_h_a_to_b_kj_per_mol": 109, "delta_g_a_to_b_kj_per_mol": 115, "b_at_equilibrium": "<1"}